# Conformers, calculated (isolated molecules, atoms numbered as in the SMILES, hydrogens last, ±0.4 kJ/mol)

## CC(=O)C/C=C/c1cccc(Cl)c1

| conformer | shape | energy above the lowest (kJ/mol) |
| --- | --- | --- |
| 1 | C1-C2-C4-C5 169°; C2-C4-C5-C6 -133°; C5-C6-C7-C8 -21° | 0.0 |
| 2 | C1-C2-C4-C5 -167°; C2-C4-C5-C6 131°; C5-C6-C7-C8 -162° | 0.4 |
| 3 | C1-C2-C4-C5 88°; C2-C4-C5-C6 -114°; C5-C6-C7-C8 -14° | 0.4 |
| 4 | C1-C2-C4-C5 86°; C2-C4-C5-C6 -114°; C5-C6-C7-C8 166° | 0.6 |
| 5 | C1-C2-C4-C5 80°; C2-C4-C5-C6 20°; C5-C6-C7-C8 -163° | 4.4 |

## CC(=O)C/C=C\c1cccc(Cl)c1

| conformer | shape | energy above the lowest (kJ/mol) |
| --- | --- | --- |
| 1 | C1-C2-C4-C5 76°; C2-C4-C5-C6 103°; C5-C6-C7-C8 -38° | 0.0 |
| 2 | C1-C2-C4-C5 177°; C2-C4-C5-C6 -105°; C5-C6-C7-C8 46° | 2.4 |
| 3 | C1-C2-C4-C5 87°; C2-C4-C5-C6 -109°; C5-C6-C7-C8 131° | 3.4 |
| 4 | C1-C2-C4-C5 115°; C2-C4-C5-C6 108°; C5-C6-C7-C8 -46° | 3.4 |
| 5 | C1-C2-C4-C5 -86°; C2-C4-C5-C6 109°; C5-C6-C7-C8 52° | 3.5 |

## CC(=O)C/C=C/c1cccc(N(C)C)c1

| conformer | shape | energy above the lowest (kJ/mol) |
| --- | --- | --- |
| 1 | C1-C2-C4-C5 86°; C2-C4-C5-C6 -114°; C5-C6-C7-C8 164°; C10-C11-N12-C13 -19° | 0.0 |
| 2 | C1-C2-C4-C5 -86°; C2-C4-C5-C6 114°; C5-C6-C7-C8 168°; C10-C11-N12-C13 -19° | 0.2 |
| 3 | C1-C2-C4-C5 -81°; C2-C4-C5-C6 114°; C5-C6-C7-C8 13°; C10-C11-N12-C13 164° | 0.5 |
| 4 | C1-C2-C4-C5 -85°; C2-C4-C5-C6 114°; C5-C6-C7-C8 -8°; C10-C11-N12-C13 163° | 0.7 |
| 5 | C1-C2-C4-C5 -166°; C2-C4-C5-C6 132°; C5-C6-C7-C8 -161°; C10-C11-N12-C13 19° | 0.8 |

## CC(=O)NC/C=C/c1cccc(Br)c1

| conformer | shape | energy above the lowest (kJ/mol) |
| --- | --- | --- |
| 1 | C1-C2-N4-C5 -174°; C2-N4-C5-C6 81°; N4-C5-C6-C7 121°; C6-C7-C8-C9 -12° | 0.0 |
| 2 | C1-C2-N4-C5 -175°; C2-N4-C5-C6 83°; N4-C5-C6-C7 120°; C6-C7-C8-C9 3° | 0.1 |
| 3 | C1-C2-N4-C5 -176°; C2-N4-C5-C6 89°; N4-C5-C6-C7 119°; C6-C7-C8-C9 -16° | 0.2 |
| 4 | C1-C2-N4-C5 -174°; C2-N4-C5-C6 81°; N4-C5-C6-C7 120°; C6-C7-C8-C9 171° | 0.4 |
| 5 | C1-C2-N4-C5 177°; C2-N4-C5-C6 -108°; N4-C5-C6-C7 -121°; C6-C7-C8-C9 -171° | 0.6 |

## CC(=O)NC/C=C/c1cccc(C#N)c1

| conformer | shape | energy above the lowest (kJ/mol) |
| --- | --- | --- |
| 1 | C1-C2-N4-C5 176°; C2-N4-C5-C6 -80°; N4-C5-C6-C7 -123°; C6-C7-C8-C9 0° | 0.0 |
| 2 | C1-C2-N4-C5 -176°; C2-N4-C5-C6 78°; N4-C5-C6-C7 122°; C6-C7-C8-C9 6° | 0.1 |
| 3 | C1-C2-N4-C5 -175°; C2-N4-C5-C6 81°; N4-C5-C6-C7 121°; C6-C7-C8-C9 172° | 1.1 |
| 4 | C1-C2-N4-C5 176°; C2-N4-C5-C6 -83°; N4-C5-C6-C7 -123°; C6-C7-C8-C9 169° | 1.1 |

## CC(=O)NC/C=C\c1cccc(C#N)c1

| conformer | shape | energy above the lowest (kJ/mol) |
| --- | --- | --- |
| 1 | C1-C2-N4-C5 179°; C2-N4-C5-C6 83°; N4-C5-C6-C7 -131°; C6-C7-C8-C9 -135° | 0.0 |
| 2 | C1-C2-N4-C5 178°; C2-N4-C5-C6 -130°; N4-C5-C6-C7 39°; C6-C7-C8-C9 38° | 0.3 |
| 3 | C1-C2-N4-C5 176°; C2-N4-C5-C6 -82°; N4-C5-C6-C7 -134°; C6-C7-C8-C9 -42° | 0.7 |
| 4 | C1-C2-N4-C5 180°; C2-N4-C5-C6 76°; N4-C5-C6-C7 115°; C6-C7-C8-C9 134° | 2.7 |